## Enthalpies of homolysis (computed, isolated molecules, 298.15 K, ±2 kJ/mol)

### OB(O)C(F)CC1CC1

bond,radicals formed,enthalpy of homolysis (kJ/mol)
B-O,[OH] + O[B]C(F)CC1CC1,631.6
O-H,[O]B(O)C(F)CC1CC1 + [H],485.4
C-H,OB(O)C(F)CC1[CH]C1 + [H],456.6
C-F,OB(O)[CH]CC1CC1 + [F],452.7
C-H,OB(O)C(F)C[C]1CC1 + [H],446.6
C-B,O[B]O + F[CH]CC1CC1,430.2
C-C,[CH2]C(F)B(O)O + [CH]1CC1,414.9
C-H,OB(O)C(F)[CH]C1CC1 + [H],409.2
C-H,OB(O)[C](F)CC1CC1 + [H],379.2
C-C,OB(O)[CH]F + [CH2]C1CC1,342.1

### CC(=O)Oc1cc2ccc(Br)cc2o1

bond,radicals formed,enthalpy of homolysis (kJ/mol)
C-H,CC(=O)Oc1[c]c2ccc(Br)cc2o1 + [H],507.3
C-H,CC(=O)Oc1cc2ccc(Br)[c]c2o1 + [H],486.9
C-H,CC(=O)Oc1cc2c[c]c(Br)cc2o1 + [H],478.6
C-H,CC(=O)Oc1cc2[c]cc(Br)cc2o1 + [H],476.1
C-O,CC([O])=O + Brc1ccc2c[c]oc2c1,448.1
C-H,[CH2]C(=O)Oc1cc2ccc(Br)cc2o1 + [H],410.2
C-C,[CH3] + O=[C]Oc1cc2ccc(Br)cc2o1,402.0
C-Br,CC(=O)Oc1cc2cc[c]cc2o1 + [Br],343.6
C-O,C[C]=O + [O]c1cc2ccc(Br)cc2o1,233.5

### C=CC(=C)B(O)O

bond,radicals formed,enthalpy of homolysis (kJ/mol)
B-O,C=CC(=C)[B]O + [OH],621.0
O-H,C=CC(=C)B([O])O + [H],477.0
C-H,[CH]=C(C=C)B(O)O + [H],461.1
C-H,[CH]=CC(=C)B(O)O + [H],454.4
C-C,[CH]=C + C=[C]B(O)O,445.3
C-B,C=[C]C=C + O[B]O,436.0
C-H,C=[C]C(=C)B(O)O + [H],407.7

### CSCC(=O)CSC

bond,radicals formed,enthalpy of homolysis (kJ/mol)
C-H,[CH2]SCC(=O)CSC + [H],396.0
C-H,CS[CH]C(=O)CSC + [H],354.1
C-C,[CH2]SC + CSC[C]=O,325.8
C-S,[CH3] + CSCC(=O)C[S],308.3
C-S,C[S] + [CH2]C(=O)CSC,284.2

### OC(O)(CC(F)F)c1ccco1

bond,radicals formed,enthalpy of homolysis (kJ/mol)
C-F,OC(O)(C[CH]F)c1ccco1 + [F],505.8
C-H,OC(O)(CC(F)F)c1[c]cco1 + [H],503.3
C-H,OC(O)(CC(F)F)c1c[c]co1 + [H],502.4
C-H,OC(O)(CC(F)F)c1cc[c]o1 + [H],502.0
O-H,[O]C(O)(CC(F)F)c1ccco1 + [H],449.3
C-C,O[C](O)CC(F)F + [c]1ccco1,445.3
C-H,OC(O)([CH]C(F)F)c1ccco1 + [H],431.8
C-H,OC(O)(C[C](F)F)c1ccco1 + [H],428.9
C-C,[CH2]C(O)(O)c1ccco1 + F[CH]F,405.3
C-O,[OH] + O[C](CC(F)F)c1ccco1,350.7
C-C,O[C](O)c1ccco1 + [CH2]C(F)F,331.3

### CNS(=O)(=O)CCN

bond,radicals formed,enthalpy of homolysis (kJ/mol)
C-H,CNS(=O)(=O)[CH]CN + [H],423.7
N-H,C[N]S(=O)(=O)CCN + [H],420.1
N-H,CNS(=O)(=O)CC[NH] + [H],417.4
C-H,[CH2]NS(=O)(=O)CCN + [H],397.4
C-H,CNS(=O)(=O)C[CH]N + [H],381.8
C-N,[CH3] + [NH]S(=O)(=O)CCN,370.1
C-N,[CH2]CS(=O)(=O)NC + [NH2],363.9
C-C,[CH2]S(=O)(=O)NC + [CH2]N,363.4
C-S,CN[S](=O)=O + [CH2]CN,318.9
N-S,C[NH] + NCC[S](=O)=O,315.2

### PCCCl

bond,radicals formed,enthalpy of homolysis (kJ/mol)
C-H,P[CH]CCl + [H],405.2
C-H,PC[CH]Cl + [H],403.8
C-C,[CH2]P + [CH2]Cl,355.3
C-Cl,[CH2]CP + [Cl],348.9
P-H,[PH]CCCl + [H],344.4
C-P,[PH2] + [CH2]CCl,296.7

### CC(=O)C(O)C(=O)OCCN

bond,radicals formed,enthalpy of homolysis (kJ/mol)
O-H,CC(=O)C([O])C(=O)OCCN + [H],455.1
N-H,CC(=O)C(O)C(=O)OCC[NH] + [H],427.1
C-O,CC(=O)C(O)[C]=O + NCC[O],418.6
C-H,CC(=O)C(O)C(=O)O[CH]CN + [H],416.6
C-H,[CH2]C(=O)C(O)C(=O)OCCN + [H],401.1
C-O,CC(=O)C(O)C([O])=O + [CH2]CN,386.9
C-H,CC(=O)C(O)C(=O)OC[CH]N + [H],383.7
C-O,CC(=O)[CH]C(=O)OCCN + [OH],371.4
C-N,[CH2]COC(=O)C(O)C(C)=O + [NH2],368.2
C-C,[CH3] + NCCOC(=O)C(O)[C]=O,363.1
C-C,[CH2]OC(=O)C(O)C(C)=O + [CH2]N,353.1
C-H,CC(=O)[C](O)C(=O)OCCN + [H],331.5
C-C,CC(=O)[CH]O + NCCO[C]=O,302.7
C-C,C[C]=O + NCCOC(=O)[CH]O,284.5